Reaction energies (calculated, gas phase, 298.15 K, from a machine-learned potential, ±0.04 eV)

reaction                                                                                                                           type                                             reaction enthalpy (eV)
NS(=O)(=O)C(O)Oc1nonc1C=NO + chlorine (ClCl) ⇌ NS(=O)(=O)C(O)(Cl)Oc1nonc1C=NO + hydrogen chloride (Cl)                             chlorination of a saturated carbon               -1.048
NS(=O)(=O)C(O)Oc1nonc1C=NO + hydrogen ([H][H]) ⇌ NS(=O)(=O)C(O)Oc1nonc1CNO                                                         hydrogenation of the C=N bond                    -0.717
NS(=O)(=O)C(O)Oc1nonc1C=NO ⇌ NS(=O)(=O)C(=O)Oc1nonc1C=NO + hydrogen ([H][H])                                                       loss of hydrogen from the alcohol                0.667
NS(=O)(=O)C(O)Oc1nonc1C=NO + methane (C) ⇌ C=NO + Cc1nonc1OC(O)S(N)(=O)=O                                                          exchange of groups with methane                  0.121
NS(=O)(=O)C1(CNC2CCCC2)CCCCC1 + methane (C) ⇌ CC1(S(N)(=O)=O)CCCCC1 + CNC1CCCC1                                                    exchange of groups with methane                  0.250
NS(=O)(=O)C1(CNC2CCCC2)CCCCC1 + chlorine (ClCl) ⇌ NS(=O)(=O)C1(CNC2CCCC2Cl)CCCCC1 + hydrogen chloride (Cl)                         chlorination of a saturated carbon               -1.306
NS(=O)(=O)C1(CNC2CCCC2)CCCCC1 + chlorine (ClCl) ⇌ NS(=O)(=O)C1(CNC2CCC(Cl)C2)CCCCC1 + hydrogen chloride (Cl)                       chlorination of a saturated carbon               -1.370
NS(=O)(=O)C1(F)Cc2cccc(C(F)(F)F)c21 + nitric acid (O[N+](=O)[O-]) ⇌ NS(=O)(=O)C1(F)Cc2c([N+](=O)[O-])ccc(C(F)(F)F)c21 + water (O)  nitration of the aromatic ring with nitric acid  -1.205
NS(=O)(=O)C1(F)Cc2cccc(C(F)(F)F)c21 + nitric acid (O[N+](=O)[O-]) ⇌ NS(=O)(=O)C1(F)Cc2cc([N+](=O)[O-])cc(C(F)(F)F)c21 + water (O)  nitration of the aromatic ring with nitric acid  -1.206
NS(=O)(=O)C1(F)Cc2cccc(C(F)(F)F)c21 + chlorine (ClCl) ⇌ NS(=O)(=O)C1(F)Cc2ccc(Cl)c(C(F)(F)F)c21 + hydrogen chloride (Cl)           chlorination of the aromatic ring                -1.112
NS(=O)(=O)C1(F)Cc2cccc(C(F)(F)F)c21 + chlorine (ClCl) ⇌ NS(=O)(=O)C1(F)Cc2cc(Cl)cc(C(F)(F)F)c21 + hydrogen chloride (Cl)           chlorination of the aromatic ring                -1.263